**Computed geometry (gas phase, Å, at the energy minimum)**

O/N=C\CCO[C@H]1Oc2scc(Cl)c2[C@@H]1O, C9H10ClNO4S:

26
O/N=C\CCO[C@H]1Oc2scc(Cl)c2[C@@H]1O
H 0.2393 0.0642 -2.2635
Cl 0.7171 -1.2645 4.5661
C -0.3909 2.5540 -1.3682
N -0.4625 3.8224 -1.4777
C 1.6421 -1.2933 0.7482
C 0.7943 -1.3941 1.8022
H -1.4168 -0.5414 -2.4672
H -2.2956 1.6498 -1.6334
C -0.5609 -1.7220 1.2702
C 2.8148 -0.9721 2.8570
H 0.3973 2.2069 -0.7126
O -1.5228 4.1834 -2.3270
O -0.9713 -3.0543 1.5115
H -1.3594 -1.0771 1.6291
H -0.7611 -2.2073 -0.8832
H -0.1847 -3.6034 1.5564
S 3.2637 -0.9685 1.1799
C 1.4829 -1.2055 3.0309
H -1.3710 1.8291 -3.1058
C -0.3401 -1.4343 -0.2385
C -0.7879 0.1542 -1.9049
C -1.2895 1.5703 -2.0494
H 3.5593 -0.7988 3.6136
H -1.4590 5.1405 -2.3338
O -0.8398 -0.1830 -0.5193
O 1.1026 -1.4551 -0.4807

Rotational constants (GHz): 0.636, 0.207, 0.200

O=C(O)C(C(=O)O)C(F)(F)F, C4H3F3O4:

14
O=C(O)C(C(=O)O)C(F)(F)F
C -0.0483 -0.8103 -1.2411
H -0.5488 1.9627 0.0645
H -0.3310 -1.3338 0.7851
F 1.0795 -1.5083 -1.3971
F -1.0580 -1.5632 -1.6524
O 1.1900 1.5177 0.4656
C -1.5393 0.3790 0.3846
C -0.2272 -0.4111 0.2219
O 1.8594 -0.4370 1.3287
F 0.0251 0.2574 -2.0358
H 2.6247 0.1055 1.5645
O -1.4769 1.6908 0.1798
O -2.5536 -0.1925 0.6559
C 1.0044 0.3432 0.6756

Rotational constants (GHz): 1.230, 1.205, 0.826

O[C@H]1C=CC2=CC=C[C@H]21, C8H8O:

17
O[C@H]1C=CC2=CC=C[C@H]21
C 0.7308 -0.4212 0.1365
O -0.1080 -0.2648 -2.1853
H -0.9767 -0.1266 -1.7962
H 1.7158 -0.3680 0.6148
C -0.0384 1.8369 0.2317
H -1.4890 -2.3895 1.7128
H 0.5294 -2.7042 0.0792
C -0.1966 0.5269 0.8422
C -1.1277 -0.1666 1.5334
C -0.9009 -1.5954 1.2771
C 0.1276 -1.7616 0.4150
C 0.6073 1.6894 -0.9431
H 0.8406 2.4818 -1.6392
C 0.8547 0.2242 -1.2621
H -1.9571 0.2345 2.0955
H -0.4279 2.7644 0.6234
H 1.8158 0.0396 -1.7359

Rotational constants (GHz): 2.937, 1.790, 1.316

OCC[C@H]1O[C@](Cl)(NCc2ccccc2)[C@@H]1F, C12H15ClFNO2:

32
OCC[C@H]1O[C@](Cl)(NCc2ccccc2)[C@@H]1F
C 2.3567 1.1869 0.3418
C 4.2159 1.3052 -1.3990
C 0.8148 0.3927 -0.7759
O 1.3790 1.6668 -0.6351
H 2.0641 1.5114 1.3409
H -0.5432 -1.7118 -0.1057
F 1.4249 -0.8848 1.2267
H -1.0266 1.1301 -0.6675
H 4.4784 -0.3499 -2.3961
Cl 0.9894 -0.1351 -2.5512
C -3.7088 -1.0810 -0.3487
C -1.2016 -0.9274 -0.4803
H -5.7926 -0.9318 2.3198
N -0.4990 0.3416 -0.3139
H -5.8413 -1.2129 -0.1379
H 4.4497 1.1943 0.7278
C -2.4878 -0.9196 0.2980
C 3.7589 1.6351 0.0062
C 1.8975 -0.2563 0.1038
H -3.6270 -0.6386 3.4819
H 3.7994 2.7180 0.1379
H -3.7297 -1.2050 -1.4239
O 4.4799 -0.0928 -1.4732
H 2.5948 -0.9035 -0.4115
C -3.6520 -0.7606 2.4081
C -4.8713 -0.9276 1.7546
H -1.5181 -0.6203 2.1846
H -1.4010 -1.1419 -1.5336
H 5.1223 1.8711 -1.6247
C -2.4679 -0.7550 1.6841
C -4.8988 -1.0864 0.3755
H 3.4410 1.5891 -2.1134

Rotational constants (GHz): 1.068, 0.196, 0.179